A relaxed molecule, calculated positions (Å). Atoms in the order of the SMILES, hydrogens last

**FC(F)(F)c1ccc(/C=N/Cc2ccco2)cc1**

{"atoms": ["F", "C", "F", "F", "C", "C", "C", "C", "C", "N", "C", "C", "C", "C", "C", "O", "C", "C", "H", "H", "H", "H", "H", "H", "H", "H", "H", "H"],
 "positions": [[3.055, 0.105, 4.912], [2.392, 1.156, 4.413], [3.317, 2.021, 3.975], [1.755, 1.744, 5.43], [1.456, 0.747, 3.315], [1.92, -0.124, 2.328], [1.087, -0.49, 1.287], [-0.216, 0.012, 1.223], [-1.121, -0.362, 0.126], [-0.773, -1.176, -0.786], [-1.753, -1.441, -1.831], [-1.294, -0.879, -3.127], [-0.811, -1.428, -4.268], [-0.521, -0.336, -5.149], [-0.849, 0.788, -4.47], [-1.325, 0.48, -3.234], [-0.668, 0.882, 2.211], [0.166, 1.254, 3.261], [2.927, -0.512, 2.386], [1.423, -1.165, 0.513], [-2.113, 0.102, 0.137], [-1.847, -2.52, -1.946], [-2.737, -1.028, -1.579], [-0.674, -2.478, -4.455], [-0.121, -0.384, -6.147], [-0.811, 1.834, -4.712], [-1.677, 1.271, 2.161], [-0.185, 1.927, 4.029]]}

Bonds of each atom but hydrogen, with their lengths:
F1: C2 1.339
C2: F1 1.339, F3 1.340, F4 1.336, C5 1.500
F3: C2 1.340
F4: C2 1.336
C5: C2 1.500, C6 1.396, C18 1.387
C6: C5 1.396, C7 1.383, H19 1.081
C7: C6 1.383, C8 1.398, H20 1.081
C8: C7 1.398, C9 1.470, C17 1.392
C9: C8 1.470, N10 1.271, H21 1.095
N10: C9 1.271, C11 1.457
C11: N10 1.457, C12 1.485, H22 1.089, H23 1.097
C12: C11 1.485, C13 1.355, O16 1.364
C13: C12 1.355, C14 1.433, H24 1.075
C14: C13 1.433, C15 1.354, H25 1.076
C15: C14 1.354, O16 1.360, H26 1.074
O16: C12 1.364, C15 1.360
C17: C8 1.392, C18 1.392, H27 1.083
C18: C5 1.387, C17 1.392, H28 1.080

Double bond: C9=N10
Aromatic bonds: C5:C6, C5:C18, C6:C7, C7:C8, C8:C17, C12:C13, C12:O16, C13:C14, C14:C15, C15:O16, C17:C18

C9=N10 E: C8 and C11 on opposite sides